**Computed tautomeric equilibria (isolated molecules, 298.15 K, ±1.5 kJ/mol)**

tautomer A: tautomer B, ΔH (A to B) (kJ/mol), ΔG (A to B) (kJ/mol), B at equilibrium (%)
CC=CC=C=O: CC=CC#CO, 128.0, 122.2, <1
CN(C)C=CC=C=O: CN(C)C=CC#CO, 120.9, 117.4, <1
COC=CC=C=O: COC=CC#CO, 132.9, 127.2, <1
COc1ccc(C=CC=C=O)cc1: COc1ccc(C=CC#CO)cc1, 131.2, 128.0, <1
CP(C)C=CC=C=O: CP(C)C=CC#CO, 133.8, 129.0, <1
CS(=O)(=O)C=CC=C=O: CS(=O)(=O)C=CC#CO, 136.4, 132.5, <1
N#CCC=CC=C=O: N#CCC=CC#CO, 129.9, 125.5, <1
N#Cc1ccc(C=CC=C=O)cc1: N#Cc1ccc(C=CC#CO)cc1, 131.8, 127.5, <1